**Computed bond lengths and angles of CC(C)(C)C(F)(F)CC(=O)N[C@@]12C[C@H](Cl)[C@@H]1OCS2 (isolated molecules, atoms numbered as in the SMILES, hydrogens last)**

bond: length (Å)
C1-C2: 1.530
C2-C3: 1.529
C2-C4: 1.528
C2-C5: 1.531
C5-F6: 1.379
C5-F7: 1.368
C5-C8: 1.520
C8-C9: 1.517
C9=O10: 1.222
C9-N11: 1.355
N11-C12: 1.443
C12-C13: 1.553
C13-C14: 1.538
C14-Cl15: 1.772
C14-C16: 1.556
C16-O17: 1.398
O17-C18: 1.405
C18-S19: 1.821
C16-C12: 1.572
S19-C12: 1.806

angle: value (degrees)
C1-C2-C3: 109.2
C1-C2-C4: 109.7
C1-C2-C5: 108.3
C3-C2-C4: 109.5
C3-C2-C5: 110.9
C4-C2-C5: 109.4
C2-C5-F6: 109.1
C2-C5-F7: 108.7
C2-C5-C8: 119.4
F6-C5-F7: 104.9
F6-C5-C8: 108.1
F7-C5-C8: 105.8
C5-C8-C9: 117.5
C8-C9-O10: 121.7